**Conformers of CO[C@@H]1C[C@@H](NC(=O)c2ccccc2C#N)C[C@@H]1C(F)F, calculated (gas phase, atoms numbered as in the SMILES, hydrogens last, ±0.1 kcal/mol)**

conformer: shape | relative energy (kcal/mol)
1: C1-O2-C3-C4 -82°; C4-C5-N6-C7 65°; C5-N6-C7-O8 -2°; N6-C7-C9-C10 174°; C17-C18-C19-F20 63°; hydrogen bond N6-H···N16 2.27 Å | 0.00
2: C1-O2-C3-C4 -68°; C4-C5-N6-C7 -71°; C5-N6-C7-O8 -4°; N6-C7-C9-C10 156°; C17-C18-C19-F20 -48° | 1.76
3: C1-O2-C3-C4 -78°; C4-C5-N6-C7 63°; C5-N6-C7-O8 2°; N6-C7-C9-C10 -157°; C17-C18-C19-F20 -40° | 2.80
4: C1-O2-C3-C4 -149°; C4-C5-N6-C7 65°; C5-N6-C7-O8 0°; N6-C7-C9-C10 166°; C17-C18-C19-F20 -56° | 3.05
5: C1-O2-C3-C4 -81°; C4-C5-N6-C7 -165°; C5-N6-C7-O8 -4°; N6-C7-C9-C10 44°; C17-C18-C19-F20 63° | 3.82